Tautomers, computed (gas phase, 298.15 K, from a machine-learned potential, ±0.5 kcal/mol)

tautomer A: tautomer B; ΔH (A to B) (kcal/mol); ΔG (A to B) (kcal/mol)
- N#CC=CC#CO: N#CC=CC=C=O; -32.6; -31.9
- COC1COC(N=C(C)O)C1: COC1COC(NC(C)=O)C1; -9.9; -10.4
- C=C(O)NC1CC(OC)CO1: COC1COC(NC(C)=O)C1; -25.3; -26.4
- CC=C1C=C(O)C(C)C=C1C(C)C: CCc1cc(O)c(C)cc1C(C)C; -25.8; -25.7
- CCC1=CC(=O)C(C)C=C1C(C)C: CCc1cc(O)c(C)cc1C(C)C; -18.5; -18.8
- CCC1=CC(=O)C(C)=CC1C(C)C: CCc1cc(O)c(C)cc1C(C)C; -13.8; -13.9
- CC=C1C=C(O)C(C)=CC1C(C)C: CCc1cc(O)c(C)cc1C(C)C; -26.8; -26.9
- OC=CN=CCC(F)(F)F: O=CCN=CCC(F)(F)F; 0.6; -0.3
- C=C(O)N(C)CS(C)=O: CC(=O)N(C)CS(C)=O; -21.4; -22.9
- COC(O)=CC(N)CC(C)(C)C: COC(=O)CC(N)CC(C)(C)C; -23.1; -23.6
- CSC(=O)C=C(O)c1ccc(Cl)cc1: CSC(=O)CC(=O)c1ccc(Cl)cc1; 2.6; 2.0
- CSC(O)=CC(=O)c1ccc(Cl)cc1: CSC(=O)CC(=O)c1ccc(Cl)cc1; -2.8; -3.5
- CC(=O)OC1CCC(O)=C(F)C1: CC(=O)OC1CCC(=O)C(F)C1; -6.3; -6.3
- C=C(O)OC1CCC(O)=C(F)C1: CC(=O)OC1CCC(=O)C(F)C1; -32.7; -33.5
- C=C(O)OC1CC=C(O)C(F)C1: CC(=O)OC1CCC(=O)C(F)C1; -33.6; -34.4
- C=C(O)OC1CCC(=O)C(F)C1: CC(=O)OC1CCC(=O)C(F)C1; -27.7; -28.6